Calculated positions (Å), relaxed molecules. Atoms in the order of the SMILES, hydrogens last

# C=CC[C@@H](CCO)N=O

Bonds of each atom but hydrogen, with their lengths:
C1: C2 1.331, H10 1.082, H11 1.081
C2: C1 1.331, C3 1.498, H12 1.084
C3: C2 1.498, C4 1.529, H13 1.094, H14 1.090
C4: C3 1.529, C5 1.524, N8 1.487, H15 1.089
C5: C4 1.524, C6 1.513, H16 1.092, H17 1.092
C6: C5 1.513, O7 1.422, H18 1.093, H19 1.094
O7: C6 1.422, H20 0.957
N8: C4 1.487, O9 1.209
O9: N8 1.209

C4 [C@@H]: H15, C5, N8 clockwise seen from C3

atom x y z
C1 1.595 2.709 1.330
C2 0.914 1.595 1.591
C3 1.081 0.316 0.830
C4 -0.197 -0.120 0.112
C5 0.024 -1.387 -0.705
C6 -1.176 -1.764 -1.546
O7 -1.362 -0.733 -2.507
N8 -1.185 -0.465 1.168
O9 -2.197 0.195 1.131
H10 2.331 2.743 0.538
H11 1.437 3.612 1.902
H12 0.183 1.597 2.391
H13 1.382 -0.489 1.507
H14 1.868 0.430 0.084
H15 -0.605 0.682 -0.502
H16 0.272 -2.211 -0.032
H17 0.878 -1.228 -1.366
H18 -0.992 -2.722 -2.040
H19 -2.065 -1.872 -0.917
H20 -2.188 -0.886 -2.966

# NC(=O)c1nccc(Cl)n1

Bonds of each atom but hydrogen, with their lengths:
N1: C2 1.353, H11 1.001, H12 1.003
C2: N1 1.353, O3 1.211, C4 1.519
O3: C2 1.211
C4: C2 1.519, N5 1.325, N10 1.341
N5: C4 1.325, C6 1.334
C6: N5 1.334, C7 1.386, H13 1.082
C7: C6 1.386, C8 1.387, H14 1.078
C8: C7 1.387, Cl9 1.723, N10 1.317
Cl9: C8 1.723
N10: C4 1.341, C8 1.317

atom x y z
N1 2.538 -0.091 -0.849
C2 1.639 -1.033 -0.483
O3 1.855 -2.225 -0.473
C4 0.296 -0.457 -0.067
N5 -0.632 -1.318 0.325
C6 -1.801 -0.786 0.686
C7 -2.049 0.577 0.660
C8 -0.995 1.369 0.229
Cl9 -1.184 3.080 0.153
N10 0.172 0.877 -0.134
H11 3.442 -0.392 -1.155
H12 2.279 0.878 -0.852
H13 -2.567 -1.479 1.007
H14 -2.995 1.001 0.954